**Bond lengths and angles (calculated, isolated molecules, atoms numbered as in the SMILES, hydrogens last)**

COc1ccc(C[C@H](O)C#N)cc1:

bond	length (Å)
C1-O2	1.415
O2-C3	1.357
C3:C4	1.395
C4:C5	1.384
C5:C6	1.399
C6-C7	1.503
C7-C8	1.535
C8-O9	1.406
C8-C10	1.481
C10#N11	1.156
C6:C12	1.391
C12:C13	1.393
C13:C3	1.392

angle	value (degrees)
C1-O2-C3	117.0
O2-C3-C4	115.8
O2-C3-C13	124.5
C4-C3-C13	119.7
C3-C4-C5	120.0
C4-C5-C6	121.2
C5-C6-C7	120.7
C5-C6-C12	118.1
C7-C6-C12	121.2
C6-C7-C8	112.1
C7-C8-O9	112.6
C7-C8-C10	110.3
O9-C8-C10	111.1
C8-C10-N11	178.6

COc1ccc(C[C@H](O)[S@](C)=O)cc1:

bond	length (Å)
C1-O2	1.414
O2-C3	1.359
C3:C4	1.391
C4:C5	1.395
C5:C6	1.388
C6-C7	1.503
C7-C8	1.526
C8-O9	1.392
C8-S10	1.850
S10-C11	1.793
S10=O12	1.497
C6:C13	1.399
C13:C14	1.383
C14:C3	1.397

angle	value (degrees)
C1-O2-C3	116.8
O2-C3-C4	124.5
O2-C3-C14	115.8
C4-C3-C14	119.7
C3-C4-C5	119.4
C4-C5-C6	121.7
C5-C6-C7	121.5
C5-C6-C13	117.9
C7-C6-C13	120.5
C6-C7-C8	112.6
C7-C8-O9	112.8
C7-C8-S10	108.7
O9-C8-S10	106.1
C8-S10-C11	96.3